# Conformers (calculated, gas phase, atoms numbered as in the SMILES, hydrogens last, ±0.4 kJ/mol)

## O=S(=O)(Nc1cnc2nccnc2n1)c1ncn[nH]1

| conformer | shape | relative energy (kJ/mol) |
| --- | --- | --- |
| 1 | O1-S2-N4-C5 -180°; S2-N4-C5-C6 -173°; O1-S2-C15-N16 16° | 0.0 |
| 2 | O1-S2-N4-C5 -59°; S2-N4-C5-C6 -173°; O1-S2-C15-N16 -179° | 0.1 |
| 3 | O1-S2-N4-C5 -175°; S2-N4-C5-C6 -38°; O1-S2-C15-N16 172° | 0.6 |
| 4 | O1-S2-N4-C5 171°; S2-N4-C5-C6 3°; O1-S2-C15-N16 177° | 1.1 |
| 5 | O1-S2-N4-C5 157°; S2-N4-C5-C6 31°; O1-S2-C15-N16 179° | 1.4 |

## O=S(=O)(Nc1cnc2nnsc2n1)c1cccc(Cl)c1

| conformer | shape | relative energy (kJ/mol) |
| --- | --- | --- |
| 1 | O1-S2-N4-C5 56°; S2-N4-C5-C6 -46°; O1-S2-C14-C15 -22° | 0.0 |
| 2 | O1-S2-N4-C5 58°; S2-N4-C5-C6 -48°; O1-S2-C14-C15 -23° | 0.0 |
| 3 | O1-S2-N4-C5 -59°; S2-N4-C5-C6 40°; O1-S2-C14-C15 15° | 0.2 |
| 4 | O1-S2-N4-C5 170°; S2-N4-C5-C6 49°; O1-S2-C14-C15 -28° | 0.5 |
| 5 | O1-S2-N4-C5 -50°; S2-N4-C5-C6 177°; O1-S2-C14-C15 -160° | 6.0 |

## O=S(=O)(Nc1cnc[nH]1)[C@H]1CCN1

| conformer | shape | relative energy (kJ/mol) |
| --- | --- | --- |
| 1 | O1-S2-N4-C5 17°; S2-N4-C5-C6 -116°; O1-S2-C10-C11 -163°; hydrogen bond N9-H···N13 2.08 Å | 0.0 |
| 2 | O1-S2-N4-C5 -178°; S2-N4-C5-C6 117°; O1-S2-C10-C11 -60° | 4.9 |
| 3 | O1-S2-N4-C5 179°; S2-N4-C5-C6 -122°; O1-S2-C10-C11 -33° | 5.2 |
| 4 | O1-S2-N4-C5 -80°; S2-N4-C5-C6 128°; O1-S2-C10-C11 -172°; hydrogen bond N9-H···O3 2.27 Å | 12.5 |
| 5 | O1-S2-N4-C5 40°; S2-N4-C5-C6 -77°; O1-S2-C10-C11 83° | 13.0 |

## O=S(=O)(Nc1cnc[nH]1)[C@H]1CSc2nnncc21

| conformer | shape | relative energy (kJ/mol) |
| --- | --- | --- |
| 1 | O1-S2-N4-C5 152°; S2-N4-C5-C6 -59°; O1-S2-C10-C11 43° | 0.0 |
| 2 | O1-S2-N4-C5 -146°; S2-N4-C5-C6 73°; O1-S2-C10-C11 -178° | 2.9 |
| 3 | O1-S2-N4-C5 49°; S2-N4-C5-C6 125°; O1-S2-C10-C11 62° | 6.7 |

## O=S(=O)(Nc1cncc(Br)c1)c1ccccc1

| conformer | shape | relative energy (kJ/mol) |
| --- | --- | --- |
| 1 | O1-S2-N4-C5 -58°; S2-N4-C5-C6 -117°; O1-S2-C12-C13 24° | 0.0 |
| 2 | O1-S2-N4-C5 -56°; S2-N4-C5-C6 -121°; O1-S2-C12-C13 26° | 0.0 |
| 3 | O1-S2-N4-C5 -171°; S2-N4-C5-C6 -66°; O1-S2-C12-C13 21° | 3.1 |

## O=S(=O)(Nc1cncc(S/C=N/c2ccnnc2)n1)c1nncs1

| conformer | shape | relative energy (kJ/mol) |
| --- | --- | --- |
| 1 | O1-S2-N4-C5 50°; S2-N4-C5-C6 -69°; C8-C9-S10-C11 136°; C9-S10-C11-N12 171°; C11-N12-C13-C14 -134° | 0.0 |
| 2 | O1-S2-N4-C5 -51°; S2-N4-C5-C6 180°; C8-C9-S10-C11 156°; C9-S10-C11-N12 166°; C11-N12-C13-C14 124° | 0.9 |
| 3 | O1-S2-N4-C5 54°; S2-N4-C5-C6 -60°; C8-C9-S10-C11 150°; C9-S10-C11-N12 179°; C11-N12-C13-C14 144° | 7.6 |